Calculated isomers (isolated molecules, 298.15 K):

C10H13F2N5S (±1.2 kJ/mol)

{"isomer": "N#C[C@@H](CCC(F)(F)c1nnn[nH]1)[C@H]1CCCS1", "delta_h_relative_to_the_lowest_isomer_listed_kj_per_mol": 0.0}
{"isomer": "N#C[C@@H](CCC(F)(F)c1nnn[nH]1)[C@@H]1CCCS1", "delta_h_relative_to_the_lowest_isomer_listed_kj_per_mol": 6.1}

C11H7N7 (±3 kJ/mol)

{"isomer": "C(=N/c1ncc2ncncc2n1)/c1ncccn1", "delta_h_relative_to_the_lowest_isomer_listed_kj_per_mol": 0.0}
{"isomer": "C(=N\\c1ccnnc1)/c1nncc2ncncc12", "delta_h_relative_to_the_lowest_isomer_listed_kj_per_mol": 188.1}
{"isomer": "c1cc(/N=N/c2ccc3cncnc3n2)ncn1", "delta_h_relative_to_the_lowest_isomer_listed_kj_per_mol": 70.9}

C11H26N2O3SSi (±1.2 kJ/mol)

{"isomer": "CN[C@@H]1CC[C@H](O)[C@@H](S(N)(=O)=O)[C@H]([Si](C)(C)C)C1", "delta_h_relative_to_the_lowest_isomer_listed_kj_per_mol": 15.6}
{"isomer": "CN[C@@H]1CC[C@@H](O)[C@H](S(N)(=O)=O)[C@H]([Si](C)(C)C)C1", "delta_h_relative_to_the_lowest_isomer_listed_kj_per_mol": 0.0}
{"isomer": "CN[C@@H]1CC[C@@H](O)[C@@H](S(N)(=O)=O)[C@@H]([Si](C)(C)C)C1", "delta_h_relative_to_the_lowest_isomer_listed_kj_per_mol": 7.0}
{"isomer": "CN[C@@H]1CC[C@H](O)[C@@H](S(N)(=O)=O)[C@@H]([Si](C)(C)C)C1", "delta_h_relative_to_the_lowest_isomer_listed_kj_per_mol": 8.6}